Enthalpies of homolysis (computed, gas phase, 298.15 K, ±2 kJ/mol)

**OCC1CCCC(Cl)N1**

bond	radicals formed	enthalpy of homolysis (kJ/mol)
C-O	[OH] + [CH2]C1CCCC(Cl)N1	418.4
C-C	[CH2]O + ClC1CCC[CH]N1	347.4
C-Cl	OCC1CCC[CH]N1 + [Cl]	350.3
O-H	[O]CC1CCCC(Cl)N1 + [H]	441.5
C-H	O[CH]C1CCCC(Cl)N1 + [H]	396.5
C-H	OC[C]1CCCC(Cl)N1 + [H]	391.1
C-H	OCC1[CH]CCC(Cl)N1 + [H]	420.8
C-H	OCC1C[CH]CC(Cl)N1 + [H]	418.8
C-H	OCC1CC[CH]C(Cl)N1 + [H]	410.9
C-H	OCC1CCC[C](Cl)N1 + [H]	397.8
N-H	OCC1CCCC(Cl)[N]1 + [H]	416.5

**N#CCSCC#N**

bond	radicals formed	enthalpy of homolysis (kJ/mol)
C-C	[C]#N + [CH2]SCC#N	466.8
C-S	[CH2]C#N + N#CC[S]	277.7
C-H	N#C[CH]SCC#N + [H]	371.6

**O=[N+]([O-])c1ccc(C2C=N2)cc1**

bond	radicals formed	enthalpy of homolysis (kJ/mol)
C-C	O=[N+]([O-])c1cc[c]cc1 + [CH]1C=N1	459.7
C-H	O=[N+]([O-])c1[c]cc(C2C=N2)cc1 + [H]	483.1
C-H	O=[N+]([O-])c1c[c]c(C2C=N2)cc1 + [H]	475.9
C-H	O=[N+]([O-])c1ccc([C]2C=N2)cc1 + [H]	400.9
C-H	O=[N+]([O-])c1ccc(C2[C]=N2)cc1 + [H]	402.6
C-N	O=[N+][O-] + [c]1ccc(C2C=N2)cc1	310.0

**CSc1ccnc(Br)n1**

bond	radicals formed	enthalpy of homolysis (kJ/mol)
C-S	[CH3] + [S]c1ccnc(Br)n1	329.1
C-S	C[S] + Brc1n[c]ccn1	361.7
C-Br	CSc1ccn[c]n1 + [Br]	325.5
C-H	[CH2]Sc1ccnc(Br)n1 + [H]	399.7
C-H	CSc1[c]cnc(Br)n1 + [H]	483.3
C-H	CSc1c[c]nc(Br)n1 + [H]	452.5

**CC(=O)NC(O)(C#N)CC(=O)O**

bond	radicals formed	enthalpy of homolysis (kJ/mol)
C-C	[CH3] + N#CC(O)(CC(=O)O)N[C]=O	384.5
C-N	C[C]=O + N#CC([NH])(O)CC(=O)O	410.7
C-N	CC([NH])=O + N#C[C](O)CC(=O)O	356.3
C-O	CC(=O)N[C](C#N)CC(=O)O + [OH]	366.5
C-C	CC(=O)N[C](O)CC(=O)O + [C]#N	444.4
C-C	CC(=O)N[C](O)C#N + [CH2]C(=O)O	300.2
C-C	[CH2]C(O)(C#N)NC(C)=O + O=[C]O	398.2
C-O	CC(=O)NC(O)(C#N)C[C]=O + [OH]	464.3
C-H	[CH2]C(=O)NC(O)(C#N)CC(=O)O + [H]	411.5
N-H	CC(=O)[N]C(O)(C#N)CC(=O)O + [H]	461.3
O-H	CC(=O)NC([O])(C#N)CC(=O)O + [H]	477.3
C-H	CC(=O)NC(O)(C#N)[CH]C(=O)O + [H]	409.6
O-H	CC(=O)NC(O)(C#N)CC([O])=O + [H]	469.2

**OCC(CO)C1CCC1**

bond	radicals formed	enthalpy of homolysis (kJ/mol)
C-O	[OH] + [CH2]C(CO)C1CCC1	398.3
C-C	[CH2]O + OC[CH]C1CCC1	362.4
C-C	OC[CH]CO + [CH]1CCC1	380.8
O-H	[O]CC(CO)C1CCC1 + [H]	440.4
C-H	O[CH]C(CO)C1CCC1 + [H]	392.6
C-H	OC[C](CO)C1CCC1 + [H]	410.7
C-H	OCC(CO)[C]1CCC1 + [H]	409.6
C-H	OCC(CO)C1[CH]CC1 + [H]	420.0
C-H	OCC(CO)C1C[CH]C1 + [H]	418.8

**CCc1c(NN)ccc2ncn(C(CC)Oc3ccoc3)c12**

bond	radicals formed	enthalpy of homolysis (kJ/mol)
C-C	[CH3] + [CH2]c1c(NN)ccc2ncn(C(CC)Oc3ccoc3)c12	313.0
C-C	[CH2]C + CCC(Oc1ccoc1)n1cnc2ccc(NN)[c]c21	419.6
C-N	CCc1[c]ccc2ncn(C(CC)Oc3ccoc3)c12 + [NH]N	342.2
N-N	CCc1c([NH])ccc2ncn(C(CC)Oc3ccoc3)c12 + [NH2]	207.8
C-N	CCc1c(NN)ccc2c1[N]C=N2 + CC[CH]Oc1ccoc1	307.7
C-C	CCc1c(NN)ccc2ncn([CH]Oc3ccoc3)c12 + [CH2]C	366.1
C-C	[CH2]C(Oc1ccoc1)n1cnc2ccc(NN)c(CC)c21 + [CH3]	382.3
C-O	CC[CH]n1cnc2ccc(NN)c(CC)c21 + [O]c1ccoc1	249.9
C-O	CCc1c(NN)ccc2ncn(C([O])CC)c12 + [c]1ccoc1	442.3
C-H	[CH2]Cc1c(NN)ccc2ncn(C(CC)Oc3ccoc3)c12 + [H]	426.7
C-H	C[CH]c1c(NN)ccc2ncn(C(CC)Oc3ccoc3)c12 + [H]	375.4
N-H	CCc1c([N]N)ccc2ncn(C(CC)Oc3ccoc3)c12 + [H]	311.5
N-H	CCc1c(N[NH])ccc2ncn(C(CC)Oc3ccoc3)c12 + [H]	337.3
C-H	CCc1c(NN)[c]cc2ncn(C(CC)Oc3ccoc3)c12 + [H]	469.1
C-H	CCc1c(NN)c[c]c2ncn(C(CC)Oc3ccoc3)c12 + [H]	479.6
C-H	CCc1c(NN)ccc2n[c]n(C(CC)Oc3ccoc3)c12 + [H]	480.8
C-H	CC[C](Oc1ccoc1)n1cnc2ccc(NN)c(CC)c21 + [H]	400.1
C-H	C[CH]C(Oc1ccoc1)n1cnc2ccc(NN)c(CC)c21 + [H]	414.5
C-H	[CH2]CC(Oc1ccoc1)n1cnc2ccc(NN)c(CC)c21 + [H]	426.9
C-H	CCc1c(NN)ccc2ncn(C(CC)Oc3[c]coc3)c12 + [H]	506.9
C-H	CCc1c(NN)ccc2ncn(C(CC)Oc3c[c]oc3)c12 + [H]	500.5
C-H	CCc1c(NN)ccc2ncn(C(CC)Oc3[c]occ3)c12 + [H]	502.5

**CN(C)CC(=O)C=CCC(N)=O**

bond	radicals formed	enthalpy of homolysis (kJ/mol)
C-N	[CH3] + C[N]CC(=O)C=CCC(N)=O	332.0
C-N	C[N]C + [CH2]C(=O)C=CCC(N)=O	304.9
C-C	[CH2]N(C)C + NC(=O)CC=C[C]=O	321.7
C-C	CN(C)C[C]=O + [CH]=CCC(N)=O	407.4
C-C	[CH]=CC(=O)CN(C)C + [CH2]C(N)=O	418.1
C-C	[CH2]C=CC(=O)CN(C)C + N[C]=O	297.0
C-N	CN(C)CC(=O)C=CC[C]=O + [NH2]	425.0
C-H	[CH2]N(C)CC(=O)C=CCC(N)=O + [H]	397.8
C-H	CN(C)[CH]C(=O)C=CCC(N)=O + [H]	323.0
C-H	CN(C)CC(=O)[C]=CCC(N)=O + [H]	449.3
C-H	CN(C)CC(=O)C=[C]CC(N)=O + [H]	447.9
C-H	CN(C)CC(=O)C=C[CH]C(N)=O + [H]	345.7
N-H	CN(C)CC(=O)C=CCC([NH])=O + [H]	480.3